# Computed enthalpies of isomers (gas phase, 298.15 K)

## C8H11F (±1.7 kJ/mol)

| isomer | ΔH relative to the lowest isomer listed (kJ/mol) |
| --- | --- |
| CC#C[C@H]1CC[C@@H]1CF | 58.5 |
| C=C(C)/C=C(\F)C1CC1 | 4.2 |
| C=CC/C=C/C(=C)CF | 0.0 |

## C11H20O2 (±1 kJ/mol)

| isomer | ΔH relative to the lowest isomer listed (kJ/mol) |
| --- | --- |
| CC(C)(C)[C@@H]1CC[C@H](C(=O)O)CC1 | 20.5 |
| CC(C)(C)[C@@H]1CC[C@@H](C(=O)O)CC1 | 0.0 |

## C10H15F3OS4 (±1.2 kJ/mol)

| isomer | ΔH relative to the lowest isomer listed (kJ/mol) |
| --- | --- |
| FC(F)(F)O[C@]1(SC[C@@H]2CCCSC2)CSCS1 | 13.4 |
| FC(F)(F)O[C@]1(SC[C@H]2CCCSC2)CSCS1 | 0.0 |

## C13H17N5O2S3 (±4 kJ/mol)

| isomer | ΔH relative to the lowest isomer listed (kJ/mol) |
| --- | --- |
| O=S(=O)(Nc1cnnnc1)[C@H]1CCC[C@@H](CSc2cnsc2)C1 | 149.9 |
| O=S(=O)(N[C@H]1CC[C@@H](CNc2cnccn2)SC1)c1cncs1 | 0.0 |

## C14H18N2O3S3 (±1.3 kJ/mol)

| isomer | ΔH relative to the lowest isomer listed (kJ/mol) |
| --- | --- |
| C=CCS(=O)(=O)[C@H]1CCSc2nnc(C)c(S)c2[C@H]1C(C)=O | 10.9 |
| C=CCS(=O)(=O)[C@H]1CCSc2nnc(C)c(S)c2[C@@H]1C(C)=O | 0.0 |

## C15H27F3N2O3Si (±1.4 kJ/mol)

| isomer | ΔH relative to the lowest isomer listed (kJ/mol) |
| --- | --- |
| C[Si](C)(C)[C@H]1C[C@H]2CCC[C@@H]([N+](=O)[O-])[C@H]2C[C@H](COC(F)(F)F)N1 | 18.1 |
| C[Si](C)(C)[C@H]1C[C@H]2CCC[C@H]([N+](=O)[O-])[C@H]2C[C@@H](COC(F)(F)F)N1 | 9.3 |
| C[Si](C)(C)[C@H]1C[C@@H]2CCC[C@H]([N+](=O)[O-])[C@H]2C[C@H](COC(F)(F)F)N1 | 8.0 |
| C[Si](C)(C)[C@H]1C[C@@H]2CCC[C@H]([N+](=O)[O-])[C@H]2C[C@@H](COC(F)(F)F)N1 | 0.0 |

## C14H14N4 (±3 kJ/mol)

| isomer | ΔH relative to the lowest isomer listed (kJ/mol) |
| --- | --- |
| C(#Cn1ccc2c1CCCCC2)c1cnncn1 | 376.5 |
| C(=C\[C@H]1CCc2cnncc2C1)/c1ccnnc1 | 290.1 |
| Cn1cc(NCc2cccc3ccccc23)nn1 | 147.7 |
| CN(C)c1cc(Cc2ccccc2)nc(C#N)n1 | 85.4 |
| N#C[C@](N)(Cc1ccncc1)c1ccc(N)cc1 | 70.2 |
| CC(C)(C)c1cnc2c(ccc3nccnc32)n1 | 35.8 |
| CN(C)c1nc2cccnc2c2cc(N)ccc12 | 6.0 |
| Cc1nc[nH]c1CNc1nccc2ccccc12 | 0.0 |

## C5H8F3NO (±1.9 kJ/mol)

| isomer | ΔH relative to the lowest isomer listed (kJ/mol) |
| --- | --- |
| CN(C)/C=C/OC(F)(F)F | 107.2 |
| OCC/C=N/CC(F)(F)F | 53.5 |
| FC(F)(F)N1CCOCC1 | 41.6 |
| FC(F)(F)[C@H]1NCCCO1 | 38.2 |
| CC/C(=N/C)OC(F)(F)F | 33.6 |
| CCC(=N)OCC(F)(F)F | 15.1 |
| O[C@H]1CCN(C(F)(F)F)C1 | 12.2 |
| FC(F)(F)O[C@H]1CCCN1 | 0.0 |